# Reaction energies (computed, gas phase, 298.15 K, machine-learned potential, ±0.6 kcal/mol)

| reaction | ΔH (kcal/mol) | ΔG (kcal/mol) |
| --- | --- | --- |
| O=CCOC(=O)CF + water, O = O=C(CF)OCC(O)O | -9.8 | 1.8 |
| O=CCOC(=O)CO + water, O = O=C(O)CO + O=CCO | 0.6 | -0.5 |
| C#CC=NOC(C)=O + chlorine, ClCl = C#CC=NOC(=O)CCl + hydrogen chloride, Cl | -22.3 | -21.5 |